# Calculated acidities (gas phase, 298.15 K, ±0.02 eV)

## C#CC1=CCCC1N(C)C

| ion formed | atom | deprotonation enthalpy (eV) |
| --- | --- | --- |
| [C-]#CC1=CCCC1N(C)C | C | 16.107 |

## C#CC1=CCCC1c1ccc(N)cc1

| ion formed | atom | deprotonation enthalpy (eV) |
| --- | --- | --- |
| C#CC1=CCCC1c1ccc([NH-])cc1 | N | 15.870 |
| [C-]#CC1=CCCC1c1ccc(N)cc1 | C | 16.181 |

## C#CC1C=CCC1

| ion formed | atom | deprotonation enthalpy (eV) |
| --- | --- | --- |
| [C-]#CC1C=CCC1 | C | 16.457 |

## C#CC1CCC=C1CCl

| ion formed | atom | deprotonation enthalpy (eV) |
| --- | --- | --- |
| [C-]#CC1CCC=C1CCl | C | 16.190 |

## C#CC1CCC=C1CO

| ion formed | atom | deprotonation enthalpy (eV) |
| --- | --- | --- |
| [C-]#CC1CCC=C1CO | C | 15.977 |
| C#CC1CCC=C1C[O-] | O | 16.120 |